Calculated conformers (gas phase, atoms numbered as in the SMILES, hydrogens last, from a machine-learned potential, ±0.4 kJ/mol):

COc1ccc(CNC(=O)CF)cc1

conformer: shape | ΔE (kJ/mol)
1: C1-O2-C3-C4 1°; C5-C6-C7-N8 112°; C6-C7-N8-C9 95°; C7-N8-C9-O10 3°; N8-C9-C11-F12 2° | 0.00
2: C1-O2-C3-C4 0°; C5-C6-C7-N8 105°; C6-C7-N8-C9 91°; C7-N8-C9-O10 5°; N8-C9-C11-F12 1° | 0.03
3: C1-O2-C3-C4 0°; C5-C6-C7-N8 78°; C6-C7-N8-C9 -90°; C7-N8-C9-O10 -5°; N8-C9-C11-F12 -1° | 0.08
4: C1-O2-C3-C4 -180°; C5-C6-C7-N8 -99°; C6-C7-N8-C9 -160°; C7-N8-C9-O10 0°; N8-C9-C11-F12 0° | 2.98
5: C1-O2-C3-C4 1°; C5-C6-C7-N8 -90°; C6-C7-N8-C9 -164°; C7-N8-C9-O10 1°; N8-C9-C11-F12 1° | 3.02

COC(=O)CC[C@H](Cl)c1ccc(C)cc1

1: C1-O2-C3-O4 0°; O2-C3-C5-C6 175°; C3-C5-C6-C7 -66°; C5-C6-C7-Cl8 -61°; C6-C7-C9-C10 69° | 0.00
2: C1-O2-C3-O4 0°; O2-C3-C5-C6 -180°; C3-C5-C6-C7 65°; C5-C6-C7-Cl8 177°; C6-C7-C9-C10 -113° | 0.51
3: C1-O2-C3-O4 0°; O2-C3-C5-C6 179°; C3-C5-C6-C7 65°; C5-C6-C7-Cl8 178°; C6-C7-C9-C10 -112° | 0.81
4: C1-O2-C3-O4 -2°; O2-C3-C5-C6 -150°; C3-C5-C6-C7 82°; C5-C6-C7-Cl8 68°; C6-C7-C9-C10 90° | 3.25
5: C1-O2-C3-O4 0°; O2-C3-C5-C6 82°; C3-C5-C6-C7 65°; C5-C6-C7-Cl8 -174°; C6-C7-C9-C10 -108° | 3.95

C(=N/[C@H]1CCCCN1)/c1nncc2ncncc12

1: C1-N2-C3-C4 146°; N2-C1-C9-N10 47°; N2 on C3 axial | 0.00
2: C1-N2-C3-C4 -110°; N2-C1-C9-N10 -98°; N2 on C3 equatorial | 4.47
3: C1-N2-C3-C4 100°; N2-C1-C9-N10 -108°; N2 on C3 axial | 4.75
4: C1-N2-C3-C4 -86°; N2-C1-C9-N10 81°; N2 on C3 equatorial | 8.40

CN1CC[C@H]([Si](C)(C)C)[C@H](C(F)F)[C@H]([N+](=O)[O-])C1

1: C4-C5-Si6-C7 -71°; C5-C10-C11-F12 -179°; C10-C14-N15-O16 -31° | 0.00
2: C4-C5-Si6-C7 82°; C5-C10-C11-F12 177°; C10-C14-N15-O16 59° | 2.66
3: C4-C5-Si6-C7 79°; C5-C10-C11-F12 56°; C10-C14-N15-O16 73° | 3.04
4: C4-C5-Si6-C7 -46°; C5-C10-C11-F12 -71°; C10-C14-N15-O16 -119° | 9.81
5: C4-C5-Si6-C7 -164°; C5-C10-C11-F12 51°; C10-C14-N15-O16 -95° | 14.20

CN1CC[C@H]([Si](C)(C)C)[C@H](C(F)F)[C@@H]([N+](=O)[O-])C1

1: C4-C5-Si6-C7 82°; C5-C10-C11-F12 55°; C10-C14-N15-O16 -162° | 0.00
2: C4-C5-Si6-C7 -47°; C5-C10-C11-F12 165°; C10-C14-N15-O16 0° | 2.15
3: C4-C5-Si6-C7 -165°; C5-C10-C11-F12 56°; C10-C14-N15-O16 -4° | 5.73
4: C4-C5-Si6-C7 77°; C5-C10-C11-F12 -72°; C10-C14-N15-O16 171° | 11.62
5: C4-C5-Si6-C7 -40°; C5-C10-C11-F12 -67°; C10-C14-N15-O16 -132° | 15.84

CN1CC[C@H]([Si](C)(C)C)[C@@H](C(F)F)[C@H]([N+](=O)[O-])C1

1: C4-C5-Si6-C7 69°; C5-C10-C11-F12 75°; C10-C14-N15-O16 169° | 0.00
2: C4-C5-Si6-C7 -85°; C5-C10-C11-F12 -60°; C10-C14-N15-O16 119° | 3.85
3: C4-C5-Si6-C7 31°; C5-C10-C11-F12 -176°; C10-C14-N15-O16 -12° | 4.37
4: C4-C5-Si6-C7 52°; C5-C10-C11-F12 -69°; C10-C14-N15-O16 -52° | 10.16